Computed forces (±0.009 eV/Å), one bond to hydrogen stretched or pressed. Atoms in the order of the SMILES, hydrogens last

| molecule | bond | relaxed length (Å) | length (Å) | force on H, away from its neighbour (eV/Å) | energy above the relaxed shape (eV) |
| --- | --- | --- | --- | --- | --- |
| COc1ccc(C(=O)/C=C\[C@H](O)F)cc1 | C11–H23 | 1.088 | 0.958 | 6.382 | 0.363 |